Calculated conformers of CN(C)[C@@H]1[C@@H](N)[C@@H](/C=N\O)O[C@H]2[C@H]1[C@@H](OC(F)(F)F)CC[C@H]2O (gas phase, atoms numbered as in the SMILES, hydrogens last, ±0.1 kcal/mol)

conformer	shape	energy above the lowest (kcal/mol)
1	C1-N2-C4-C5 -137°; C4-C5-N6-H32 -167°; C5-C7-C8-N9 -169°; C8-N9-O10-H36 176°; C13-C14-O15-C16 -174°; N2 on C4 equatorial; N6 on C5 equatorial; C8 on C7 axial; C22 on C12 equatorial; C14 on C13 equatorial; O11 on C12 equatorial; C4 on C13 equatorial; O15 on C14 equatorial; O23 on C22 axial	0.00
2	C1-N2-C4-C5 49°; C4-C5-N6-H32 61°; C5-C7-C8-N9 -159°; C8-N9-O10-H36 178°; C13-C14-O15-C16 -134°; N2 on C4 equatorial; N6 on C5 equatorial; C8 on C7 axial; C22 on C12 equatorial; C14 on C13 equatorial; O11 on C12 equatorial; C4 on C13 equatorial; O15 on C14 equatorial; O23 on C22 axial	1.16
3	C1-N2-C4-C5 -145°; C4-C5-N6-H32 -24°; C5-C7-C8-N9 -74°; C8-N9-O10-H36 30°; C13-C14-O15-C16 -175°; N2 on C4 equatorial; N6 on C5 equatorial; C8 on C7 axial; C22 on C12 equatorial; C14 on C13 equatorial; O11 on C12 equatorial; C4 on C13 equatorial; O15 on C14 equatorial; O23 on C22 axial; hydrogen bond N6-H···N2 2.12 Å; hydrogen bond O10-H···N6 1.73 Å	1.38
4	C1-N2-C4-C5 -85°; C4-C5-N6-H32 71°; C5-C7-C8-N9 -1°; C8-N9-O10-H36 180°; C13-C14-O15-C16 -136°; N2 on C4 equatorial; N6 on C5 equatorial; C8 on C7 axial; C22 on C12 equatorial; C14 on C13 equatorial; O11 on C12 equatorial; C4 on C13 equatorial; O15 on C14 equatorial; O23 on C22 axial; hydrogen bond N6-H···O10 2.04 Å	2.64